# Bonds broken and formed (computed, gas phase, 298.15 K, bond dissociation enthalpies in kJ/mol, ±2 kJ/mol)

C#CCC(Cl)Cc1ccc(C#N)cc1 + F (hydrogen fluoride) → C#CCC(Cl)Cc1ccc(F)cc1 + C#N (hydrogen cyanide)
Broken: C-C in C#CCC(Cl)Cc1ccc(C#N)cc1 561.0, F-H in F (hydrogen fluoride) 570.3
Formed: C-F in C#CCC(Cl)Cc1ccc(F)cc1 530.0, C-H in C#N (hydrogen cyanide) 528.3
ΔH = 1131.3 - 1058.3 = 73.0 kJ/mol

CC(O)NC(=O)c1ccccc1 + ClCl (chlorine) → CC(O)(Cl)NC(=O)c1ccccc1 + Cl (hydrogen chloride)
Broken: C-H in CC(O)NC(=O)c1ccccc1 384.5, Cl-Cl in ClCl (chlorine) 242.0
Formed: C-Cl in CC(O)(Cl)NC(=O)c1ccccc1 330.9, H-Cl in Cl (hydrogen chloride) 431.1
ΔH = 626.5 - 762.0 = -135.5 kJ/mol